Electron affinities of radicals, calculated (isolated molecules, 298.15 K, ±2 kJ/mol):

radical: anion; electron affinity (kJ/mol)
COC(=O)CNC(=O)[CH]C1CC1: COC(=O)CNC(=O)[CH-]C1CC1; 140
COC(=O)[CH]NC(=O)CC1CC1: COC(=O)[CH-]NC(=O)CC1CC1; 154
COC(=O)[CH]NC(=O)CC(=O)O: COC(=O)[CH-]NC(=O)CC(=O)O; 226
COC(=O)CNC(=O)[CH]C(=O)O: COC(=O)CNC(=O)[CH-]C(=O)O; 279
COC(=O)C[N]C(=O)CC1CC1: COC(=O)C[N-]C(=O)CC1CC1; 283
COC(=O)C[N]C(=O)CC(=O)O: COC(=O)C[N-]C(=O)CC(=O)O; 377
COC(=O)CNC(=O)CC([O])=O: COC(=O)CNC(=O)CC(=O)[O-]; 400